# Computed reaction enthalpies from bond strengths (isolated molecules, 298.15 K, bond dissociation enthalpies in kJ/mol, ±2 kJ/mol)

CCC=[N+]=[N-] + chloromethane (CCl) → CCCC=[N+]=[N-] + hydrogen chloride (Cl): ΔH -32.9 kJ/mol
  broken: C-H in CCC=[N+]=[N-] 425.4, C-Cl in chloromethane (CCl) 349.7
  formed: C-C in CCCC=[N+]=[N-] 376.9, H-Cl in hydrogen chloride (Cl) 431.1

S=C(Cc1ccccc1)OCc1ccco1 + chloromethane (CCl) → methane (C) + S=C(Cc1ccccc1)OCc1cc(Cl)co1: ΔH -6.0 kJ/mol
  broken: H-C in S=C(Cc1ccccc1)OCc1ccco1 502.5, C-Cl in chloromethane (CCl) 349.7
  formed: H-C in methane (C) 438.0, C-Cl in S=C(Cc1ccccc1)OCc1cc(Cl)co1 420.2